Bonds broken and formed, computed (gas phase, 298.15 K, bond dissociation enthalpies in kcal/mol, ±0.6 kcal/mol)

COC(=O)c1ccncc1C(=O)OC + hydrogen fluoride, F -> fluoromethane, CF + COC(=O)c1ccncc1C(=O)O
Broken: C-O in COC(=O)c1ccncc1C(=O)OC 88.7, F-H in hydrogen fluoride, F 136.3
Formed: C-F in fluoromethane, CF 110.3, O-H in COC(=O)c1ccncc1C(=O)O 110.2
ΔH = 225.0 - 220.5 = 4.5 kcal/mol

COC(=O)c1ccncc1C(C)(C)C + hydrogen chloride, Cl -> COC(=O)c1cc(Cl)ncc1C(C)(C)C + hydrogen, [H][H]
Broken: C-H in COC(=O)c1ccncc1C(C)(C)C 107.7, Cl-H in hydrogen chloride, Cl 103.0
Formed: C-Cl in COC(=O)c1cc(Cl)ncc1C(C)(C)C 93.2, H-H in hydrogen, [H][H] 104.1
ΔH = 210.7 - 197.3 = 13.4 kcal/mol